## Bond dissociation enthalpies of COC(=O)c1ccc(C)c(C(F)(F)F)c1 (computed, gas phase, 298.15 K, ±3 kJ/mol)

| bond | radicals formed | bond dissociation enthalpy (kJ/mol) |
| --- | --- | --- |
| C-F | COC(=O)c1ccc(C)c([C](F)F)c1 + [F] | 503.4 |
| C-H | COC(=O)c1[c]c(C(F)(F)F)c(C)cc1 + [H] | 480.3 |
| C-H | COC(=O)c1[c]cc(C)c(C(F)(F)F)c1 + [H] | 477.4 |
| C-H | COC(=O)c1c[c]c(C)c(C(F)(F)F)c1 + [H] | 474.1 |
| C-C | COC(=O)c1c[c]c(C)cc1 + F[C](F)F | 458.9 |
| C-C | CO[C]=O + Cc1cc[c]cc1C(F)(F)F | 453.9 |
| C-C | COC(=O)c1cc[c]c(C(F)(F)F)c1 + [CH3] | 438.3 |
| C-O | C[O] + Cc1ccc([C]=O)cc1C(F)(F)F | 423.2 |
| C-H | [CH2]OC(=O)c1ccc(C)c(C(F)(F)F)c1 + [H] | 415.8 |
| C-H | [CH2]c1ccc(C(=O)OC)cc1C(F)(F)F + [H] | 375.6 |
| C-O | [CH3] + Cc1ccc(C([O])=O)cc1C(F)(F)F | 370.0 |